Bond dissociation enthalpies (computed, gas phase, 298.15 K, ±0.5 kcal/mol):

**OCC1CN(Cc2ccccc2)CCO1**

bond	radicals formed	bond dissociation enthalpy (kcal/mol)
C-O	[OH] + [CH2]C1CN(Cc2ccccc2)CCO1	96.1
C-C	[CH2]O + [CH]1CN(Cc2ccccc2)CCO1	87.3
C-N	OCC1C[N]CCO1 + [CH2]c1ccccc1	69.6
C-C	[CH2]N1CCOC(CO)C1 + [c]1ccccc1	96.0
O-H	[O]CC1CN(Cc2ccccc2)CCO1 + [H]	107.3
C-H	O[CH]C1CN(Cc2ccccc2)CCO1 + [H]	93.4
C-H	OC[C]1CN(Cc2ccccc2)CCO1 + [H]	96.9
C-H	OCC1[CH]N(Cc2ccccc2)CCO1 + [H]	94.3
C-H	OCC1CN([CH]c2ccccc2)CCO1 + [H]	85.1
C-H	OCC1CN(Cc2[c]cccc2)CCO1 + [H]	112.7
C-H	OCC1CN(Cc2c[c]ccc2)CCO1 + [H]	112.5
C-H	OCC1CN(Cc2cc[c]cc2)CCO1 + [H]	112.8
C-H	OCC1CN(Cc2ccccc2)[CH]CO1 + [H]	93.3
C-H	OCC1CN(Cc2ccccc2)C[CH]O1 + [H]	97.6

**C=C(C)C1CCC(c2ccco2)C1=O**

bond	radicals formed	bond dissociation enthalpy (kcal/mol)
C-C	C=[C]C1CCC(c2ccco2)C1=O + [CH3]	98.8
C-C	C=[C]C + O=C1[CH]CCC1c1ccco1	89.4
C-C	C=C(C)C1CC[CH]C1=O + [c]1ccco1	102.5
C-H	[CH]=C(C)C1CCC(c2ccco2)C1=O + [H]	111.4
C-H	[CH2]C(=C)C1CCC(c2ccco2)C1=O + [H]	88.9
C-H	C=C(C)[C]1CCC(c2ccco2)C1=O + [H]	79.1
C-H	C=C(C)C1[CH]CC(c2ccco2)C1=O + [H]	98.7
C-H	C=C(C)C1C[CH]C(c2ccco2)C1=O + [H]	99.8
C-H	C=C(C)C1CC[C](c2ccco2)C1=O + [H]	75.1
C-H	C=C(C)C1CCC(c2[c]cco2)C1=O + [H]	120.0
C-H	C=C(C)C1CCC(c2c[c]co2)C1=O + [H]	119.9
C-H	C=C(C)C1CCC(c2cc[c]o2)C1=O + [H]	119.8

**COCC(=O)CC1CC1**

bond	radicals formed	bond dissociation enthalpy (kcal/mol)
C-O	[CH3] + [O]CC(=O)CC1CC1	82.4
C-O	C[O] + [CH2]C(=O)CC1CC1	78.3
C-C	[CH2]OC + O=[C]CC1CC1	78.6
C-C	COC[C]=O + [CH2]C1CC1	80.6
C-C	[CH2]C(=O)COC + [CH]1CC1	91.5
C-H	[CH2]OCC(=O)CC1CC1 + [H]	96.8
C-H	CO[CH]C(=O)CC1CC1 + [H]	84.1
C-H	COCC(=O)[CH]C1CC1 + [H]	86.7
C-H	COCC(=O)C[C]1CC1 + [H]	106.6
C-H	COCC(=O)CC1[CH]C1 + [H]	108.5

**O=[N+]([O-])CCCBr**

bond	radicals formed	bond dissociation enthalpy (kcal/mol)
C-C	[CH2][N+](=O)[O-] + [CH2]CBr	88.1
C-C	[CH2]C[N+](=O)[O-] + [CH2]Br	90.6
C-Br	[CH2]CC[N+](=O)[O-] + [Br]	70.9
C-H	O=[N+]([O-])[CH]CCBr + [H]	97.0
C-H	O=[N+]([O-])C[CH]CBr + [H]	97.9
C-H	O=[N+]([O-])CC[CH]Br + [H]	98.8
C-N	O=[N+][O-] + [CH2]CCBr	61.6

**NCCOCN**

bond	radicals formed	bond dissociation enthalpy (kcal/mol)
C-N	[NH2] + [CH2]COCN	87.1
C-C	[CH2]N + [CH2]OCN	79.9
C-O	[CH2]CN + NC[O]	86.5
C-O	NCC[O] + [CH2]N	84.0
C-N	[CH2]OCCN + [NH2]	88.0
N-H	[NH]CCOCN + [H]	101.4
C-H	N[CH]COCN + [H]	92.2
C-H	NC[CH]OCN + [H]	95.6
C-H	N[CH]OCCN + [H]	95.6
N-H	[NH]COCCN + [H]	102.4

**B(CC1CO1)C1CO1**

bond	radicals formed	bond dissociation enthalpy (kcal/mol)
C-B	[BH]C1CO1 + [CH2]C1CO1	102.2
C-C	[CH2]BC1CO1 + [CH]1CO1	88.7
C-B	[BH]CC1CO1 + [CH]1CO1	108.6
B-H	[B](CC1CO1)C1CO1 + [H]	104.8
C-H	B([CH]C1CO1)C1CO1 + [H]	88.7
C-H	B(C[C]1CO1)C1CO1 + [H]	102.8
C-H	B(CC1[CH]O1)C1CO1 + [H]	103.6
C-H	B(CC1CO1)[C]1CO1 + [H]	87.1
C-H	B(CC1CO1)C1[CH]O1 + [H]	102.7